Bonds broken and formed, calculated (gas phase, 298.15 K, bond dissociation enthalpies in kcal/mol, ±0.7 kcal/mol)

COc1ccc(-c2cc(OC(F)(F)F)[nH]n2)cc1 + F → COc1ccc(F)cc1 + FC(F)(F)Oc1ccn[nH]1
Broken: C-C in COc1ccc(-c2cc(OC(F)(F)F)[nH]n2)cc1 125.4, F-H in F 136.3
Formed: C-F in COc1ccc(F)cc1 126.5, C-H in FC(F)(F)Oc1ccn[nH]1 117.3
ΔH = 261.7 - 243.8 = 17.9 kcal/mol